## Enthalpies of homolysis of O=CCC(O)Cl, computed (isolated molecules, 298.15 K, ±0.4 kcal/mol)

bond,radicals formed,enthalpy of homolysis (kcal/mol)
O-H,[O]C(Cl)CC=O + [H],108.4
C-O,O=CC[CH]Cl + [OH],97.4
C-H,O=CC[C](O)Cl + [H],95.2
C-H,O=C[CH]C(O)Cl + [H],92.1
C-H,O=[C]CC(O)Cl + [H],90.4
C-C,[CH]=O + [CH2]C(O)Cl,83.9
C-Cl,O=CC[CH]O + [Cl],82.5
C-C,[CH2]C=O + O[CH]Cl,81.3